# Isomers of C15H15FS, calculated (isolated molecules, 298.15 K, from a machine-learned potential, ±0.7 kcal/mol)

isomer: ΔH relative to the lowest isomer listed (kcal/mol)
Cc1ccc(CSCc2ccc(F)cc2)cc1: 0.0
Fc1ccc([C@@H]2CC[C@H](c3cccs3)C2)cc1: 5.7